## Bonds broken and formed (computed, isolated molecules, 298.15 K, bond dissociation enthalpies in kJ/mol, ±1.9 kJ/mol)

CN(C=O)CC#N + methane (C) -> acetaldehyde (CC=O) + CNCC#N; broken C-N in CN(C=O)CC#N 392, C-H in methane (C) 438; formed C-C in acetaldehyde (CC=O) 353, N-H in CNCC#N 406; ΔH 830 - 759 = 71 kJ/mol